Conformers of CP(C)[C@@H]1C[C@H]1c1ccco1 (computed, gas phase, atoms numbered as in the SMILES, hydrogens last, machine-learned potential, ±0.1 kcal/mol)

conformer	shape	energy above the lowest (kcal/mol)
1	C1-P2-C4-C5 163°; C5-C6-C7-C8 -147°	0.00
2	C1-P2-C4-C5 164°; C5-C6-C7-C8 90°	0.76
3	C1-P2-C4-C5 163°; C5-C6-C7-C8 148°	1.84
4	C1-P2-C4-C5 -63°; C5-C6-C7-C8 87°	2.74